Bond lengths and angles (computed, isolated molecules, atoms numbered as in the SMILES, hydrogens last):

CCO[C@@H]1[C@H](P(C)C)OCC[C@@]1(N)O:

bond,length (Å)
C1-C2,1.509
C2-O3,1.423
O3-C4,1.420
C4-C5,1.527
C5-P6,1.855
P6-C7,1.836
P6-C8,1.835
C5-O9,1.417
O9-C10,1.421
C10-C11,1.518
C11-C12,1.522
C12-N13,1.448
C12-O14,1.417
C12-C4,1.538

angle,value (degrees)
C1-C2-O3,107.9
C2-O3-C4,113.6
O3-C4-C5,112.0
O3-C4-C12,108.5
C5-C4-C12,110.1
C4-C5-P6,113.2
C4-C5-O9,111.9
P6-C5-O9,110.6
C5-P6-C7,97.8
C5-P6-C8,101.3
C7-P6-C8,98.8
C5-O9-C10,111.7
O9-C10-C11,110.4
C10-C11-C12,110.7

CCO[C@@H]1[C@H](P(C)C)OCC[C@]1(N)O:

bond,length (Å)
C1-C2,1.515
C2-O3,1.427
O3-C4,1.420
C4-C5,1.530
C5-P6,1.856
P6-C7,1.835
P6-C8,1.835
C5-O9,1.416
O9-C10,1.420
C10-C11,1.517
C11-C12,1.524
C12-N13,1.436
C12-O14,1.422
C12-C4,1.539

angle,value (degrees)
C1-C2-O3,112.5
C2-O3-C4,114.5
O3-C4-C5,112.2
O3-C4-C12,107.2
C5-C4-C12,110.5
C4-C5-P6,113.9
C4-C5-O9,111.8
P6-C5-O9,110.5
C5-P6-C7,97.9
C5-P6-C8,101.3
C7-P6-C8,98.8
C5-O9-C10,111.7
O9-C10-C11,110.6
C10-C11-C12,111.3

CCO[C@@H]1[C@@H](S(=O)(=O)Nc2cc[nH]c2)C[C@@H](Cl)S[C@]1(Cl)OC:

bond,length (Å)
C1-C2,1.507
C2-O3,1.424
O3-C4,1.398
C4-C5,1.537
C5-S6,1.803
S6=O7,1.426
S6=O8,1.429
S6-N9,1.642
N9-C10,1.419
C10:C11,1.422
C11:C12,1.372
C12:N13,1.369
N13:C14,1.365
C5-C15,1.536
C15-C16,1.513
C16-Cl17,1.780
C16-S18,1.810
S18-C19,1.821
C19-Cl20,1.812
C19-O21,1.369
O21-C22,1.425
C19-C4,1.540
C14:C10,1.375

angle,value (degrees)
C1-C2-O3,107.2
C2-O3-C4,115.1
O3-C4-C5,109.6
O3-C4-C19,108.2
C5-C4-C19,110.0
C4-C5-S6,112.2
C4-C5-C15,115.0
S6-C5-C15,107.5
C5-S6-O7,110.8
C5-S6-O8,105.4
C5-S6-N9,103.8
O7-S6-O8,120.3
O7-S6-N9,104.7
O8-S6-N9,110.8

CCO[C@@H]1[C@H](S(=O)(=O)Nc2cc[nH]c2)C[C@@H](Cl)S[C@@]1(Cl)OC:

bond,length (Å)
C1-C2,1.507
C2-O3,1.430
O3-C4,1.397
C4-C5,1.532
C5-S6,1.793
S6=O7,1.428
S6=O8,1.428
S6-N9,1.638
N9-C10,1.415
C10:C11,1.422
C11:C12,1.373
C12:N13,1.368
N13:C14,1.366
C5-C15,1.521
C15-C16,1.520
C16-Cl17,1.808
C16-S18,1.797
S18-C19,1.823
C19-Cl20,1.812
C19-O21,1.369
O21-C22,1.426
C19-C4,1.537
C14:C10,1.374

angle,value (degrees)
C1-C2-O3,107.1
C2-O3-C4,114.8
O3-C4-C5,109.7
O3-C4-C19,110.9
C5-C4-C19,108.5
C4-C5-S6,109.6
C4-C5-C15,111.9
S6-C5-C15,110.2
C5-S6-O7,106.5
C5-S6-O8,110.0
C5-S6-N9,104.9
O7-S6-O8,121.3
O7-S6-N9,107.7
O8-S6-N9,105.4

CCO[C@@H]1[C@@H](S(C)(=O)=O)SCC[C@@]1(N)/N=C/Oc1nnon1:

bond,length (Å)
C1-C2,1.514
C2-O3,1.426
O3-C4,1.412
C4-C5,1.542
C5-S6,1.818
S6-C7,1.769
S6=O8,1.438
S6=O9,1.432
C5-S10,1.793
S10-C11,1.807
C11-C12,1.520
C12-C13,1.534
C13-N14,1.456
C13-N15,1.450
N15=C16,1.250
C16-O17,1.373
O17-C18,1.343
C18:N19,1.374
N19:N20,1.254
N20:O21,1.392
O21:N22,1.355
C13-C4,1.538
N22:C18,1.294

angle,value (degrees)
C1-C2-O3,112.0
C2-O3-C4,113.6
O3-C4-C5,108.0
O3-C4-C13,107.9
C5-C4-C13,115.2
C4-C5-S6,114.6
C4-C5-S10,115.2
S6-C5-S10,112.8
C5-S6-C7,101.2
C5-S6-O8,106.6
C5-S6-O9,111.9
C7-S6-O8,108.3
C7-S6-O9,106.7
O8-S6-O9,120.4

CCO[C@@H]1[C@@H](S(C)(=O)=O)SCC[C@]1(N)/N=C/Oc1nnon1:

bond,length (Å)
C1-C2,1.508
C2-O3,1.432
O3-C4,1.418
C4-C5,1.529
C5-S6,1.808
S6-C7,1.765
S6=O8,1.436
S6=O9,1.432
C5-S10,1.815
S10-C11,1.808
C11-C12,1.516
C12-C13,1.528
C13-N14,1.453
C13-N15,1.458
N15=C16,1.249
C16-O17,1.379
O17-C18,1.340
C18:N19,1.377
N19:N20,1.253
N20:O21,1.398
O21:N22,1.355
C13-C4,1.548
N22:C18,1.295

angle,value (degrees)
C1-C2-O3,107.5
C2-O3-C4,114.7
O3-C4-C5,110.1
O3-C4-C13,107.8
C5-C4-C13,111.5
C4-C5-S6,112.1
C4-C5-S10,112.1
S6-C5-S10,106.1
C5-S6-C7,103.4
C5-S6-O8,108.4
C5-S6-O9,107.8
C7-S6-O8,108.7
C7-S6-O9,107.7
O8-S6-O9,119.6